Geometry (calculated, gas phase, Å, at the energy minimum)

39
C12H17FN4O4S
C -2.4543 1.0861 0.8131
H 3.7771 -0.3207 -2.8983
C 0.9989 -0.1484 0.2083
H -0.2341 -1.7390 -2.7404
H -0.3804 2.1037 2.3915
H -0.5509 2.9363 -0.0473
H -3.3758 0.5255 0.6615
C 2.9811 0.4128 -3.0130
N 1.0097 -3.4216 -2.7090
N -3.7060 -0.5488 3.1602
H -2.3561 1.7677 -1.2223
C 1.6798 -1.5809 -1.5906
C -0.2180 1.0954 2.0027
O 0.8079 -1.1504 0.8519
S -2.3747 0.3832 3.4360
N 2.1908 -3.6266 -2.0991
H 3.3858 1.3275 -3.4320
C -1.5713 0.3995 1.8487
F -1.5233 -0.0461 -1.0494
H 0.3911 0.5510 2.7201
C 0.6892 -2.1727 -2.3964
H -4.5462 -0.0484 3.4116
C 0.5125 1.2170 0.6641
H -1.4186 -0.6495 1.5965
H 0.0999 1.9586 -1.3454
H -3.6304 -1.4387 3.6318
C -0.3829 1.9078 -0.3732
O -1.5225 -0.3072 4.3512
O -2.8464 1.7055 3.7180
N 1.6647 -0.2689 -1.0477
H 2.2383 -0.0196 -3.6801
H 1.3985 1.8350 0.7951
H 2.6298 -4.5239 -2.1833
C 2.6320 -2.5568 -1.4081
H 3.5471 -2.5666 -0.8435
C -1.7298 1.2338 -0.5075
C 2.3829 0.7548 -1.6729
H -2.7194 2.0839 1.1692
O 2.5243 1.8497 -1.1720

Structure: CC(=O)N(C(=O)[C@H]1C[C@@H](F)C[C@H](S(N)(=O)=O)C1)c1cn[nH]c1

31
C9H14N3O3PS
C -1.5886 3.1974 1.1524
N 0.1140 -1.9428 1.4116
N 0.4357 -0.4662 -1.1407
C -1.3856 -1.6745 -2.2718
H 1.3119 1.1596 2.4769
C 1.1617 0.6104 -0.5564
O -1.2401 -1.6451 1.0670
O 2.2980 0.4138 -0.1950
H -2.3036 -1.4456 -2.8019
H 2.1703 -2.1390 -2.7216
H -2.1852 3.2756 2.0604
H 0.9898 2.9060 2.4530
C 1.8632 -2.4711 -1.7392
P -0.6628 1.6221 1.1744
C 0.5321 1.9190 2.5274
C 0.9999 -1.7468 -0.8888
S 1.7103 -3.8681 0.2351
H -0.1642 2.2151 -1.1138
H 0.0623 -2.6393 2.1428
N 2.3281 -3.6124 -1.2752
H -2.2618 3.2049 0.2968
H -1.2871 -0.6779 1.1935
H -0.9171 4.0545 1.0931
C 0.8244 -2.4075 0.3033
H -0.6874 -2.1824 -2.9342
O -1.4033 0.6763 -1.9126
C -0.8187 -0.3746 -1.7696
C 0.4557 1.9013 -0.2823
H -1.5926 -2.3348 -1.4319
H 1.2144 2.6440 -0.0406
H 0.0263 1.8281 3.4877

Structure: CC(=O)N(C(=O)CP(C)C)c1cnsc1NO

40
C11H16BBrN6O4S
O 3.4089 1.1039 -3.6784
C 1.8397 0.9242 -1.7083
H -0.0326 -0.1485 -1.4967
H -1.3178 3.2370 -0.1259
H -2.3785 0.8949 -1.7051
Br -3.0294 3.1567 -2.4299
H 2.1354 3.0532 -2.0750
H -2.0977 1.7680 0.4755
H 2.2750 0.2080 -0.9984
N -1.2691 -3.6319 1.7037
H 0.8520 0.6103 1.6493
O -1.6743 -0.7125 0.3107
O 1.6284 -0.5237 -3.7603
C 0.3301 0.8795 -1.4967
H 1.3244 -2.2287 4.8163
C -0.5266 1.6970 -2.4643
C -0.7534 -0.4794 1.0691
O 1.3450 -0.4543 3.0857
H 0.5773 -3.3819 3.6835
H -0.4457 -2.3867 4.7171
B 2.3196 0.4787 -3.1425
C 0.4930 -1.3183 3.1118
S 1.3116 2.7620 0.1683
N -0.5452 -1.3684 2.1807
C -1.4794 -2.4118 2.2400
H -0.0954 2.6876 -2.6282
H 3.6838 0.7899 -4.5410
C 0.4854 -2.4038 4.1527
C 2.3032 2.3161 -1.2916
N 0.1002 0.5480 0.9747
C -1.3954 2.1603 -0.2547
H -4.0637 -3.7834 2.9225
H 3.3557 2.3381 -1.0215
H 1.9661 -0.7977 -4.6142
N -2.6585 -2.2991 2.8303
H -0.6611 1.2078 -3.4266
C -1.8217 1.8266 -1.6814
N -3.1474 -3.5043 2.6147
C 0.0076 1.5091 -0.1187
N -2.3497 -4.3225 1.9527

Structure: CC(=O)N(C(=O)N[C@]12C[C@@H](Br)C[C@H]1[C@@H](B(O)O)CS2)c1nn[nH]n1

40
C14H16N6O2S2
C -0.5353 -1.7580 0.9477
C -0.5217 3.1333 -0.9308
H 1.4309 -2.9415 -2.2336
N -1.4804 2.3742 -0.2735
O -2.6809 4.2592 0.0438
H 2.5184 -1.0224 4.8038
H 1.7593 -3.3259 0.0604
S -0.6645 4.7970 -1.3065
H 2.1656 -1.4385 -2.8088
C -0.0253 -1.4362 -2.6912
C -3.4880 2.3804 1.2457
H -4.2414 1.8279 0.6924
C 1.3578 -1.8538 -2.2101
C 2.1231 -2.3052 0.2152
H -1.7741 -1.3595 -1.5374
C -0.0993 -1.1233 -0.3822
O -2.5363 0.3294 -0.2199
H 3.8121 -1.8348 2.6656
C -2.5652 3.0776 0.2945
N -0.2653 0.3504 -0.2725
C 0.5544 -1.5975 1.9532
C -1.4729 0.9154 -0.2586
N 0.8465 4.7499 -2.0239
H 3.1903 -2.3080 -0.0071
C 1.8522 -1.8751 1.6247
H 0.5165 0.9548 -0.4921
N 0.6249 2.6451 -1.3426
C 2.7453 -1.6743 2.7129
C 2.0968 -1.2517 3.8402
N 1.3779 3.5938 -1.9616
H -0.0261 -0.3789 -2.9879
H -3.9582 3.1575 1.8398
C 1.3979 -1.3652 -0.7531
S 0.4086 -1.0916 3.5812
H -0.3885 -2.0295 -3.5273
H -1.4827 -1.3286 1.2675
H -0.7054 -2.8186 0.7523
H -2.9625 1.6725 1.8797
N -0.8208 -1.6947 -1.4958
H 1.9162 -0.4057 -0.7043

Structure: CC(=O)N(C(=O)N[C@]12Cc3sccc3C[C@H]1CCN2)c1nnns1

40
C14H16N6O2S2
N 4.0328 1.6818 -1.3855
H 0.2362 0.3633 -5.3108
H 2.3348 -3.2078 2.5118
S -0.4638 -1.2274 -3.5968
C -2.3505 0.2725 2.2970
H 1.8428 -1.7591 3.3643
N 2.0363 1.1902 -0.5458
S 4.4034 0.3823 -0.3999
C 3.1441 -1.4266 1.6771
H -2.5694 -1.6407 -1.0893
H -1.6932 -1.6561 1.8308
H -3.2938 0.1713 2.8304
C -1.0626 0.8615 -2.2460
C -0.1815 0.3011 -4.3206
C -1.4595 -0.4028 0.2427
H -1.4773 2.1474 1.6021
H -3.2301 2.1120 1.4632
H 0.3830 0.7301 0.0874
H 3.5289 -2.3431 3.5055
C -2.3297 1.5092 1.3689
H -1.5505 0.3443 3.0388
C -1.5357 -1.3108 -0.9778
O 4.3221 -1.3395 1.4002
N 2.2176 -0.6771 0.9153
H -0.4291 2.3643 -3.7475
H -2.1684 2.5261 -1.4680
C -1.0831 -0.5074 -2.1648
N -2.1703 -0.8793 1.3948
C 2.6720 -2.2320 2.8481
H -0.6213 2.2754 -0.7023
C 2.7550 0.2638 0.0431
C 0.8047 -1.0385 0.9269
N -0.0369 -0.0817 0.5311
H -3.1620 0.6187 -0.4021
H -0.9188 -2.1985 -0.8357
C -1.4928 1.7487 -1.1071
C -2.1786 0.9176 -0.0334
N 2.7936 1.9780 -1.3529
O 0.4923 -2.1523 1.2985
C -0.5408 1.3211 -3.4916

Structure: CC(=O)N(C(=O)N[C@]12Cc3sccc3C[C@@H]1CCN2)c1nnns1

33
C11H15N3O3S
C 1.1436 -1.8457 1.8941
H -1.6822 -0.0827 -0.3654
H 1.2810 -0.8945 3.7983
N -1.3125 -1.5104 -2.7511
H -0.3305 5.5869 1.1143
H -0.0348 3.1391 2.0384
C 0.4476 0.4222 1.2256
H -3.1606 -1.4668 -1.7816
N 0.5214 -0.9775 0.9844
H -1.3894 -0.5326 -3.0015
H 2.5985 -2.0187 3.3902
H -0.0495 -2.6430 -0.0236
H 2.5251 -0.3819 2.6789
O 0.2918 0.8854 2.3345
C -0.1000 4.7052 0.5415
C 0.3591 2.5227 -0.0489
H 0.7703 0.6146 -0.7555
O 0.6073 -1.2022 -1.3378
H 0.1244 -2.9255 -2.3501
C 0.0538 3.4312 1.0074
S 0.1240 4.8142 -1.1475
C -0.1286 -1.5643 -0.1665
O 1.0568 -3.0464 1.7506
C 0.0527 -1.8441 -2.4961
H -2.1377 -1.5148 0.5670
C -1.5902 -1.1690 -0.3108
C -2.1443 -1.8021 -1.5871
H -2.1758 -2.8881 -1.4726
H 0.6822 -1.5408 -3.3266
C 0.4270 3.1380 -1.2726
N 0.5753 1.1457 0.0831
C 1.9459 -1.2394 3.0113
H 0.6485 2.6851 -2.2246

Structure: CC(=O)N(C(=O)Nc1ccsc1)[C@H]1CCNCO1